## Calculated reaction energies (isolated molecules, 298.15 K, from a machine-learned potential, ±0.03 eV)

{"reaction": "CC(=O)Oc1cccc(NCS)c1 + ClCl (chlorine) → CC(=O)Oc1cccc(NC(S)Cl)c1 + Cl (hydrogen chloride)", "type": "chlorination of a saturated carbon", "heat_of_reaction_ev": -1.218}
{"reaction": "CC(=O)Oc1cccc(NCS)c1 + C (methane) → CC (ethane) + O=COc1cccc(NCS)c1", "type": "exchange of groups with methane", "heat_of_reaction_ev": 0.494}
{"reaction": "CC(=O)Oc1cccc(NCS)c1 + ClCl (chlorine) → CC(=O)Oc1cccc(NCS)c1Cl + Cl (hydrogen chloride)", "type": "chlorination of the aromatic ring", "heat_of_reaction_ev": -1.192}
{"reaction": "CC(=O)Oc1cccc(NCS)c1 + ClCl (chlorine) → O=C(CCl)Oc1cccc(NCS)c1 + Cl (hydrogen chloride)", "type": "chlorination of a saturated carbon", "heat_of_reaction_ev": -0.872}
{"reaction": "CC(=O)Oc1cccc(NCS)c1 + ClCl (chlorine) → CC(=O)Oc1ccc(Cl)c(NCS)c1 + Cl (hydrogen chloride)", "type": "chlorination of the aromatic ring", "heat_of_reaction_ev": -1.296}
{"reaction": "CC(=O)Oc1cccc(NCS)c1 + O[N+](=O)[O-] (nitric acid) → CC(=O)Oc1ccc([N+](=O)[O-])c(NCS)c1 + O (water)", "type": "nitration of the aromatic ring with nitric acid", "heat_of_reaction_ev": -1.323}
{"reaction": "CC(=O)Oc1cccc(NCS)c1 + O[N+](=O)[O-] (nitric acid) → CC(=O)Oc1cccc(NCS)c1[N+](=O)[O-] + O (water)", "type": "nitration of the aromatic ring with nitric acid", "heat_of_reaction_ev": -1.108}
{"reaction": "CC(=O)Oc1cccc(NCS)c1 + O (water) → CC(=O)O (acetic acid) + Oc1cccc(NCS)c1", "type": "hydrolysis of the C(=O)-O bond", "heat_of_reaction_ev": -0.059}